# Computed bond lengths and angles (gas phase, atoms numbered as in the SMILES, hydrogens last)

## F[C@H]1CCCCN[C@@H]1NC[C@@H]1CCCN1

{"bond": "F1-C2", "length_angstrom": 1.402}
{"bond": "C2-C3", "length_angstrom": 1.510}
{"bond": "C3-C4", "length_angstrom": 1.526}
{"bond": "C4-C5", "length_angstrom": 1.524}
{"bond": "C5-C6", "length_angstrom": 1.535}
{"bond": "C6-N7", "length_angstrom": 1.459}
{"bond": "N7-C8", "length_angstrom": 1.449}
{"bond": "C8-N9", "length_angstrom": 1.443}
{"bond": "N9-C10", "length_angstrom": 1.454}
{"bond": "C10-C11", "length_angstrom": 1.519}
{"bond": "C11-C12", "length_angstrom": 1.544}
{"bond": "C12-C13", "length_angstrom": 1.531}
{"bond": "C13-C14", "length_angstrom": 1.520}
{"bond": "C14-N15", "length_angstrom": 1.462}
{"bond": "C8-C2", "length_angstrom": 1.529}
{"bond": "N15-C11", "length_angstrom": 1.476}

{"angle": "F1-C2-C3", "value_degrees": 108.2}
{"angle": "F1-C2-C8", "value_degrees": 105.7}
{"angle": "C3-C2-C8", "value_degrees": 118.1}
{"angle": "C2-C3-C4", "value_degrees": 115.6}
{"angle": "C3-C4-C5", "value_degrees": 112.6}
{"angle": "C4-C5-C6", "value_degrees": 114.7}
{"angle": "C5-C6-N7", "value_degrees": 119.1}
{"angle": "C6-N7-C8", "value_degrees": 119.4}
{"angle": "N7-C8-N9", "value_degrees": 109.9}
{"angle": "N7-C8-C2", "value_degrees": 114.7}
{"angle": "N9-C8-C2", "value_degrees": 110.0}
{"angle": "C8-N9-C10", "value_degrees": 113.5}
{"angle": "N9-C10-C11", "value_degrees": 109.3}
{"angle": "C10-C11-C12", "value_degrees": 113.4}

## C#C[C@H]1CC[C@H]2[C@H](CC[C@@H]2S(N)(=O)=O)C1

{"bond": "C1#C2", "length_angstrom": 1.206}
{"bond": "C2-C3", "length_angstrom": 1.466}
{"bond": "C3-C4", "length_angstrom": 1.535}
{"bond": "C4-C5", "length_angstrom": 1.524}
{"bond": "C5-C6", "length_angstrom": 1.526}
{"bond": "C6-C7", "length_angstrom": 1.537}
{"bond": "C7-C8", "length_angstrom": 1.526}
{"bond": "C8-C9", "length_angstrom": 1.537}
{"bond": "C9-C10", "length_angstrom": 1.545}
{"bond": "C10-S11", "length_angstrom": 1.772}
{"bond": "S11-N12", "length_angstrom": 1.650}
{"bond": "S11=O13", "length_angstrom": 1.431}
{"bond": "S11=O14", "length_angstrom": 1.431}
{"bond": "C7-C15", "length_angstrom": 1.527}
{"bond": "C15-C3", "length_angstrom": 1.534}
{"bond": "C10-C6", "length_angstrom": 1.547}

{"angle": "C1-C2-C3", "value_degrees": 179.3}
{"angle": "C2-C3-C4", "value_degrees": 111.3}
{"angle": "C2-C3-C15", "value_degrees": 111.2}
{"angle": "C4-C3-C15", "value_degrees": 109.4}
{"angle": "C3-C4-C5", "value_degrees": 111.5}
{"angle": "C4-C5-C6", "value_degrees": 112.7}
{"angle": "C5-C6-C7", "value_degrees": 114.2}
{"angle": "C5-C6-C10", "value_degrees": 115.5}
{"angle": "C7-C6-C10", "value_degrees": 103.1}
{"angle": "C6-C7-C8", "value_degrees": 102.5}
{"angle": "C6-C7-C15", "value_degrees": 111.8}
{"angle": "C8-C7-C15", "value_degrees": 111.5}
{"angle": "C7-C8-C9", "value_degrees": 104.4}
{"angle": "C8-C9-C10", "value_degrees": 105.0}